**Conformers, computed (gas phase, atoms numbered as in the SMILES, hydrogens last, ±0.1 kcal/mol)**

N/C=C/C=C/C=C/OC(F)(F)F:

| conformer | shape | energy above the lowest (kcal/mol) |
| --- | --- | --- |
| 1 | H13-N1-C2-C3 -19°; C2-C3-C4-C5 180°; C4-C5-C6-C7 -180°; C6-C7-O8-C9 180°; C7-O8-C9-F10 60° | 0.00 |
| 2 | H13-N1-C2-C3 -152°; C2-C3-C4-C5 -179°; C4-C5-C6-C7 -180°; C6-C7-O8-C9 0°; C7-O8-C9-F10 -180° | 1.32 |
| 3 | H13-N1-C2-C3 19°; C2-C3-C4-C5 180°; C4-C5-C6-C7 -34°; C6-C7-O8-C9 174°; C7-O8-C9-F10 -179° | 2.88 |
| 4 | H13-N1-C2-C3 -14°; C2-C3-C4-C5 30°; C4-C5-C6-C7 180°; C6-C7-O8-C9 -175°; C7-O8-C9-F10 -180° | 3.03 |
| 5 | H13-N1-C2-C3 -157°; C2-C3-C4-C5 -28°; C4-C5-C6-C7 -180°; C6-C7-O8-C9 175°; C7-O8-C9-F10 60° | 3.42 |

N/C=C/C=C/C=C/S:

| conformer | shape | energy above the lowest (kcal/mol) |
| --- | --- | --- |
| 1 | H9-N1-C2-C3 -151°; C2-C3-C4-C5 -180°; C4-C5-C6-C7 -180°; C6-C7-S8-H17 0° | 0.00 |
| 2 | H9-N1-C2-C3 -19°; C2-C3-C4-C5 180°; C4-C5-C6-C7 -180°; C6-C7-S8-H17 178° | 0.29 |
| 3 | H9-N1-C2-C3 -147°; C2-C3-C4-C5 29°; C4-C5-C6-C7 -179°; C6-C7-S8-H17 1° | 3.01 |
| 4 | H9-N1-C2-C3 18°; C2-C3-C4-C5 -179°; C4-C5-C6-C7 30°; C6-C7-S8-H17 5° | 3.11 |
| 5 | H9-N1-C2-C3 -15°; C2-C3-C4-C5 31°; C4-C5-C6-C7 31°; C6-C7-S8-H17 6° | 5.72 |

17
N/C=C/C=C/C=C/S conformer 1, 0.00 kcal/mol
N -0.004 3.951 0.819
C 0.428 2.635 0.737
C -0.255 1.618 0.182
C 0.220 0.257 0.212
C -0.427 -0.794 -0.333
C 0.079 -2.146 -0.303
C -0.565 -3.187 -0.855
S -0.044 -4.856 -0.889
H 0.729 4.640 0.833
H -0.741 4.200 0.181
H 1.373 2.443 1.229
H -1.204 1.817 -0.306
H 1.171 0.078 0.705
H -1.379 -0.629 -0.828
H 1.033 -2.309 0.190
H -1.517 -3.043 -1.351
H 1.102 -4.676 -0.223

17
N/C=C/C=C/C=C/S conformer 2, 0.29 kcal/mol
N -2.348 -3.260 0.763
C -1.963 -2.052 0.200
C -0.793 -1.424 0.415
C -0.498 -0.124 -0.133
C 0.659 0.543 0.059
C 0.938 1.840 -0.510
C 2.094 2.496 -0.317
S 2.418 4.064 -1.034
H -1.595 -3.820 1.129
H -2.989 -3.803 0.213
H -2.725 -1.579 -0.407
H -0.035 -1.900 1.028
H -1.268 0.337 -0.745
H 1.434 0.093 0.672
H 0.164 2.290 -1.125
H 2.880 2.070 0.290
H 3.628 4.229 -0.497

17
N/C=C/C=C/C=C/S conformer 3, 3.01 kcal/mol
N -2.198 2.345 1.936
C -1.252 1.622 1.224
C -1.263 1.411 -0.103
C -0.333 0.525 -0.785
C 0.246 -0.569 -0.249
C 1.220 -1.377 -0.948
C 1.785 -2.472 -0.413
S 2.965 -3.523 -1.161
H -1.844 2.838 2.737
H -2.805 2.921 1.376
H -0.485 1.167 1.838
H -1.991 1.937 -0.710
H -0.092 0.772 -1.814
H -0.029 -0.882 0.753
H 1.493 -1.068 -1.951
H 1.525 -2.791 0.588
H 3.057 -2.858 -2.318

17
N/C=C/C=C/C=C/S conformer 4, 3.11 kcal/mol
N 1.441 -3.141 -1.844
C 1.051 -2.205 -0.897
C 0.404 -1.054 -1.153
C -0.055 -0.175 -0.106
C -0.732 0.972 -0.314
C -1.157 1.895 0.731
C -0.510 2.069 1.894
S -0.991 3.102 3.222
H 1.472 -2.802 -2.791
H 2.262 -3.670 -1.607
H 1.250 -2.494 0.127
H 0.205 -0.768 -2.181
H 0.156 -0.480 0.915
H -1.002 1.236 -1.331
H -2.048 2.482 0.537
H 0.420 1.551 2.092
H -2.166 3.483 2.708

N/C=C/C=C/C=C\S:

| conformer | shape | energy above the lowest (kcal/mol) |
| --- | --- | --- |
| 1 | H9-N1-C2-C3 152°; C2-C3-C4-C5 180°; C4-C5-C6-C7 -180°; C6-C7-S8-H17 -176° | 0.00 |
| 2 | H9-N1-C2-C3 153°; C2-C3-C4-C5 -179°; C4-C5-C6-C7 -176°; C6-C7-S8-H17 10° | 0.48 |
| 3 | H9-N1-C2-C3 19°; C2-C3-C4-C5 -178°; C4-C5-C6-C7 24°; C6-C7-S8-H17 167° | 2.64 |
| 4 | H9-N1-C2-C3 -14°; C2-C3-C4-C5 28°; C4-C5-C6-C7 179°; C6-C7-S8-H17 -178° | 3.00 |
| 5 | H9-N1-C2-C3 153°; C2-C3-C4-C5 -179°; C4-C5-C6-C7 40°; C6-C7-S8-H17 10° | 3.16 |

17
N/C=C/C=C/C=C\S conformer 1, 0.00 kcal/mol
N -3.356 0.617 2.121
C -2.590 0.382 0.991
C -1.249 0.277 0.961
C -0.527 -0.056 -0.239
C 0.817 -0.166 -0.325
C 1.503 -0.491 -1.551
C 2.835 -0.612 -1.691
S 3.962 -0.401 -0.359
H -4.230 1.084 1.961
H -2.857 0.994 2.909
H -3.163 0.214 0.087
H -0.677 0.442 1.869
H -1.118 -0.228 -1.134
H 1.414 0.002 0.566
H 0.894 -0.651 -2.432
H 3.271 -0.859 -2.646
H 5.070 -0.547 -1.089

17
N/C=C/C=C/C=C\S conformer 2, 0.48 kcal/mol
N -3.287 1.987 -0.634
C -2.481 0.865 -0.538
C -1.159 0.871 -0.283
C -0.402 -0.341 -0.103
C 0.918 -0.387 0.177
C 1.644 -1.623 0.333
C 2.937 -1.773 0.678
S 4.125 -0.549 1.073
H -4.103 1.885 -1.210
H -2.805 2.855 -0.799
H -3.010 -0.076 -0.617
H -0.634 1.816 -0.197
H -0.945 -1.277 -0.202
H 1.455 0.550 0.273
H 1.086 -2.535 0.153
H 3.362 -2.765 0.741
H 3.298 0.497 1.156

17
N/C=C/C=C/C=C\S conformer 3, 2.64 kcal/mol
N 1.292 -1.282 3.330
C 1.132 -0.797 2.042
C -0.033 -0.413 1.489
C -0.105 0.167 0.171
C -1.250 0.596 -0.403
C -1.396 1.173 -1.726
C -0.608 1.025 -2.806
S 0.855 0.060 -2.878
H 0.453 -1.620 3.770
H 2.068 -1.908 3.460
H 2.056 -0.676 1.490
H -0.957 -0.532 2.045
H 0.837 0.279 -0.354
H -2.162 0.528 0.181
H -2.277 1.785 -1.878
H -0.865 1.534 -3.723
H 0.961 0.082 -4.209

17
N/C=C/C=C/C=C\S conformer 4, 3.00 kcal/mol
N -0.880 3.408 -0.911
C -0.761 2.057 -0.625
C -1.149 1.462 0.516
C -0.875 0.070 0.831
C 0.168 -0.652 0.372
C 0.345 -2.056 0.662
C 1.358 -2.818 0.216
S 2.643 -2.202 -0.813
H -1.490 3.924 -0.299
H -1.032 3.631 -1.879
H -0.263 1.481 -1.395
H -1.715 2.038 1.240
H -1.578 -0.423 1.495
H 0.921 -0.162 -0.237
H -0.399 -2.532 1.289
H 1.422 -3.862 0.479
H 3.286 -3.364 -0.942

N/C=C/C=C\C=C/S:

| conformer | shape | energy above the lowest (kcal/mol) |
| --- | --- | --- |
| 1 | H9-N1-C2-C3 152°; C2-C3-C4-C5 180°; C4-C5-C6-C7 -178°; C6-C7-S8-H17 -179° | 0.00 |
| 2 | H9-N1-C2-C3 -153°; C2-C3-C4-C5 -178°; C4-C5-C6-C7 -173°; C6-C7-S8-H17 14° | 0.44 |
| 3 | H9-N1-C2-C3 -19°; C2-C3-C4-C5 -178°; C4-C5-C6-C7 56°; C6-C7-S8-H17 3° | 1.44 |

17
N/C=C/C=C\C=C/S conformer 1, 0.00 kcal/mol
N 2.436 2.892 -0.045
C 1.273 2.339 0.462
C 0.767 1.137 0.129
C -0.407 0.602 0.776
C -1.004 -0.585 0.521
C -0.561 -1.555 -0.453
C -1.183 -2.718 -0.718
S -2.655 -3.232 0.091
H 2.467 3.896 -0.060
H 2.767 2.486 -0.905
H 0.795 2.931 1.233
H 1.259 0.557 -0.643
H -0.851 1.229 1.541
H -1.889 -0.833 1.095
H 0.336 -1.346 -1.021
H -0.792 -3.396 -1.461
H -2.757 -4.402 -0.542

17
N/C=C/C=C\C=C/S conformer 2, 0.44 kcal/mol
N 1.816 1.379 2.907
C 0.645 1.247 2.182
C 0.495 0.522 1.057
C -0.743 0.521 0.318
C -1.021 -0.186 -0.802
C -0.122 -1.116 -1.446
C -0.314 -1.726 -2.630
S -1.638 -1.539 -3.761
H 1.701 1.570 3.886
H 2.518 0.681 2.729
H -0.180 1.843 2.553
H 1.332 -0.063 0.695
H -1.526 1.160 0.712
H -2.008 -0.065 -1.230
H 0.795 -1.369 -0.930
H 0.415 -2.438 -2.991
H -2.164 -0.422 -3.249

17
N/C=C/C=C\C=C/S conformer 3, 1.44 kcal/mol
N -1.104 2.702 1.269
C -0.575 2.083 0.151
C -0.002 0.866 0.130
C 0.610 0.336 -1.065
C 1.176 -0.881 -1.198
C 1.252 -1.922 -0.171
C 0.238 -2.472 0.517
S -1.474 -2.150 0.384
H -1.317 2.092 2.040
H -1.832 3.371 1.093
H -0.593 2.689 -0.747
H 0.017 0.264 1.030
H 0.638 0.999 -1.924
H 1.677 -1.104 -2.134
H 2.233 -2.348 0.012
H 0.445 -3.253 1.236
H -1.389 -1.272 -0.623